Conformers of NN/C(=N\O)c1nnon1, computed (isolated molecules, atoms numbered as in the SMILES, hydrogens last, ±0.4 kJ/mol):

conformer	shape	energy above the lowest (kJ/mol)
1	H11-N1-N2-C3 -78°; N1-N2-C3-N4 -149°; C3-N4-O5-H14 179°; N2-C3-C6-N7 -167°	0.00
2	H11-N1-N2-C3 -41°; N1-N2-C3-N4 152°; C3-N4-O5-H14 -180°; N2-C3-C6-N7 -35°	1.63
3	H11-N1-N2-C3 102°; N1-N2-C3-N4 -148°; C3-N4-O5-H14 179°; N2-C3-C6-N7 -148°	4.13
4	H11-N1-N2-C3 -36°; N1-N2-C3-N4 -40°; C3-N4-O5-H14 -177°; N2-C3-C6-N7 169°	5.75